**Enthalpies of homolysis (calculated, gas phase, 298.15 K, some bonds left out, machine-learned potential, ±0.5 kcal/mol)**

CSCOC(=O)OCBr

{"bond": "C-H", "radicals_formed": "CSCOC(=O)O[CH]Br + hydrogen atom ([H])", "enthalpy_of_homolysis_kcal_per_mol": 100.6}
{"bond": "C-O", "radicals_formed": "CSC[O] + O=[C]OCBr", "enthalpy_of_homolysis_kcal_per_mol": 100.2}
{"bond": "C-O", "radicals_formed": "CSCO[C]=O + [O]CBr", "enthalpy_of_homolysis_kcal_per_mol": 98.1}
{"bond": "C-H", "radicals_formed": "CS[CH]OC(=O)OCBr + hydrogen atom ([H])", "enthalpy_of_homolysis_kcal_per_mol": 95.0}
{"bond": "C-H", "radicals_formed": "[CH2]SCOC(=O)OCBr + hydrogen atom ([H])", "enthalpy_of_homolysis_kcal_per_mol": 94.9}
{"bond": "C-O", "radicals_formed": "CSCOC([O])=O + [CH2]Br", "enthalpy_of_homolysis_kcal_per_mol": 86.7}
{"bond": "C-O", "radicals_formed": "[CH2]SC + [O]C(=O)OCBr", "enthalpy_of_homolysis_kcal_per_mol": 82.8}
{"bond": "C-S", "radicals_formed": "methyl radical ([CH3]) + O=C(OC[S])OCBr", "enthalpy_of_homolysis_kcal_per_mol": 73.7}
{"bond": "C-S", "radicals_formed": "C[S] + [CH2]OC(=O)OCBr", "enthalpy_of_homolysis_kcal_per_mol": 72.7}
{"bond": "C-Br", "radicals_formed": "[CH2]OC(=O)OCSC + bromine atom ([Br])", "enthalpy_of_homolysis_kcal_per_mol": 68.8}

O=C(OCBr)C(O)C(F)(F)F

{"bond": "C-F", "radicals_formed": "O=C(OCBr)C(O)[C](F)F + fluorine atom ([F])", "enthalpy_of_homolysis_kcal_per_mol": 126.3}
{"bond": "O-H", "radicals_formed": "[O]C(C(=O)OCBr)C(F)(F)F + hydrogen atom ([H])", "enthalpy_of_homolysis_kcal_per_mol": 113.7}
{"bond": "C-H", "radicals_formed": "O=C(O[CH]Br)C(O)C(F)(F)F + hydrogen atom ([H])", "enthalpy_of_homolysis_kcal_per_mol": 100.2}
{"bond": "C-O", "radicals_formed": "O=[C]C(O)C(F)(F)F + [O]CBr", "enthalpy_of_homolysis_kcal_per_mol": 97.5}
{"bond": "C-O", "radicals_formed": "O=C([CH]C(F)(F)F)OCBr + hydroxyl radical ([OH])", "enthalpy_of_homolysis_kcal_per_mol": 94.7}
{"bond": "C-O", "radicals_formed": "[O]C(=O)C(O)C(F)(F)F + [CH2]Br", "enthalpy_of_homolysis_kcal_per_mol": 89.8}
{"bond": "C-H", "radicals_formed": "O=C(OCBr)[C](O)C(F)(F)F + hydrogen atom ([H])", "enthalpy_of_homolysis_kcal_per_mol": 87.7}
{"bond": "C-C", "radicals_formed": "O=[C]OCBr + O[CH]C(F)(F)F", "enthalpy_of_homolysis_kcal_per_mol": 87.2}
{"bond": "C-C", "radicals_formed": "O=C([CH]O)OCBr + F[C](F)F", "enthalpy_of_homolysis_kcal_per_mol": 79.2}
{"bond": "C-Br", "radicals_formed": "[CH2]OC(=O)C(O)C(F)(F)F + bromine atom ([Br])", "enthalpy_of_homolysis_kcal_per_mol": 67.7}

COc1ccc(C(=O)C(=O)S)cc1

{"bond": "C-H", "radicals_formed": "COc1[c]cc(C(=O)C(=O)S)cc1 + hydrogen atom ([H])", "enthalpy_of_homolysis_kcal_per_mol": 113.0}
{"bond": "C-H", "radicals_formed": "COc1c[c]c(C(=O)C(=O)S)cc1 + hydrogen atom ([H])", "enthalpy_of_homolysis_kcal_per_mol": 111.6}
{"bond": "C-O", "radicals_formed": "methoxy radical (C[O]) + O=C(S)C(=O)c1cc[c]cc1", "enthalpy_of_homolysis_kcal_per_mol": 103.8}
{"bond": "C-C", "radicals_formed": "COc1cc[c]cc1 + O=[C]C(=O)S", "enthalpy_of_homolysis_kcal_per_mol": 102.5}
{"bond": "C-H", "radicals_formed": "[CH2]Oc1ccc(C(=O)C(=O)S)cc1 + hydrogen atom ([H])", "enthalpy_of_homolysis_kcal_per_mol": 98.5}
{"bond": "S-H", "radicals_formed": "COc1ccc(C(=O)C(=O)[S])cc1 + hydrogen atom ([H])", "enthalpy_of_homolysis_kcal_per_mol": 87.8}
{"bond": "C-S", "radicals_formed": "COc1ccc(C(=O)[C]=O)cc1 + sulfanyl radical ([SH])", "enthalpy_of_homolysis_kcal_per_mol": 72.1}
{"bond": "C-C", "radicals_formed": "COc1ccc([C]=O)cc1 + O=[C]S", "enthalpy_of_homolysis_kcal_per_mol": 69.9}
{"bond": "C-O", "radicals_formed": "methyl radical ([CH3]) + [O]c1ccc(C(=O)C(=O)S)cc1", "enthalpy_of_homolysis_kcal_per_mol": 67.9}

CC(=O)OCN(C)C

{"bond": "C-O", "radicals_formed": "acetyl radical (C[C]=O) + CN(C)C[O]", "enthalpy_of_homolysis_kcal_per_mol": 99.3}
{"bond": "C-H", "radicals_formed": "[CH2]C(=O)OCN(C)C + hydrogen atom ([H])", "enthalpy_of_homolysis_kcal_per_mol": 98.2}
{"bond": "C-H", "radicals_formed": "CC(=O)O[CH]N(C)C + hydrogen atom ([H])", "enthalpy_of_homolysis_kcal_per_mol": 95.8}
{"bond": "C-H", "radicals_formed": "[CH2]N(C)COC(C)=O + hydrogen atom ([H])", "enthalpy_of_homolysis_kcal_per_mol": 93.8}
{"bond": "C-C", "radicals_formed": "methyl radical ([CH3]) + CN(C)CO[C]=O", "enthalpy_of_homolysis_kcal_per_mol": 91.9}
{"bond": "C-O", "radicals_formed": "CC([O])=O + [CH2]N(C)C", "enthalpy_of_homolysis_kcal_per_mol": 84.6}
{"bond": "C-N", "radicals_formed": "[CH2]OC(C)=O + C[N]C", "enthalpy_of_homolysis_kcal_per_mol": 83.2}
{"bond": "C-N", "radicals_formed": "C[N]COC(C)=O + methyl radical ([CH3])", "enthalpy_of_homolysis_kcal_per_mol": 81.2}

NC(=O)COC(=O)NCCO

{"bond": "N-H", "radicals_formed": "[NH]C(=O)COC(=O)NCCO + hydrogen atom ([H])", "enthalpy_of_homolysis_kcal_per_mol": 112.2}
{"bond": "N-H", "radicals_formed": "NC(=O)COC(=O)[N]CCO + hydrogen atom ([H])", "enthalpy_of_homolysis_kcal_per_mol": 106.5}
{"bond": "O-H", "radicals_formed": "NC(=O)COC(=O)NCC[O] + hydrogen atom ([H])", "enthalpy_of_homolysis_kcal_per_mol": 105.5}
{"bond": "C-N", "radicals_formed": "NC(=O)CO[C]=O + [NH]CCO", "enthalpy_of_homolysis_kcal_per_mol": 102.0}
{"bond": "C-N", "radicals_formed": "amino radical ([NH2]) + O=[C]COC(=O)NCCO", "enthalpy_of_homolysis_kcal_per_mol": 99.8}
{"bond": "C-N", "radicals_formed": "[NH]C(=O)OCC(N)=O + [CH2]CO", "enthalpy_of_homolysis_kcal_per_mol": 98.1}
{"bond": "C-O", "radicals_formed": "NC(=O)C[O] + O=[C]NCCO", "enthalpy_of_homolysis_kcal_per_mol": 97.6}
{"bond": "C-O", "radicals_formed": "[CH2]CNC(=O)OCC(N)=O + hydroxyl radical ([OH])", "enthalpy_of_homolysis_kcal_per_mol": 95.6}
{"bond": "C-H", "radicals_formed": "NC(=O)[CH]OC(=O)NCCO + hydrogen atom ([H])", "enthalpy_of_homolysis_kcal_per_mol": 95.0}
{"bond": "C-H", "radicals_formed": "NC(=O)COC(=O)NC[CH]O + hydrogen atom ([H])", "enthalpy_of_homolysis_kcal_per_mol": 93.6}
{"bond": "C-H", "radicals_formed": "NC(=O)COC(=O)N[CH]CO + hydrogen atom ([H])", "enthalpy_of_homolysis_kcal_per_mol": 93.4}
{"bond": "C-C", "radicals_formed": "N[C]=O + [CH2]OC(=O)NCCO", "enthalpy_of_homolysis_kcal_per_mol": 85.9}
{"bond": "C-O", "radicals_formed": "[CH2]C(N)=O + [O]C(=O)NCCO", "enthalpy_of_homolysis_kcal_per_mol": 84.9}
{"bond": "C-C", "radicals_formed": "[CH2]NC(=O)OCC(N)=O + [CH2]O", "enthalpy_of_homolysis_kcal_per_mol": 81.9}

C=CC(O)=CC(=O)C[N+](=O)[O-]

{"bond": "C-H", "radicals_formed": "C=CC(O)=[C]C(=O)C[N+](=O)[O-] + hydrogen atom ([H])", "enthalpy_of_homolysis_kcal_per_mol": 117.5}
{"bond": "C-H", "radicals_formed": "[CH]=CC(O)=CC(=O)C[N+](=O)[O-] + hydrogen atom ([H])", "enthalpy_of_homolysis_kcal_per_mol": 112.9}
{"bond": "C-O", "radicals_formed": "C=C[C]=CC(=O)C[N+](=O)[O-] + hydroxyl radical ([OH])", "enthalpy_of_homolysis_kcal_per_mol": 112.1}
{"bond": "C-C", "radicals_formed": "[CH]=C(O)C=C + O=[C]C[N+](=O)[O-]", "enthalpy_of_homolysis_kcal_per_mol": 111.8}
{"bond": "C-H", "radicals_formed": "C=[C]C(O)=CC(=O)C[N+](=O)[O-] + hydrogen atom ([H])", "enthalpy_of_homolysis_kcal_per_mol": 106.7}
{"bond": "O-H", "radicals_formed": "C=CC([O])=CC(=O)C[N+](=O)[O-] + hydrogen atom ([H])", "enthalpy_of_homolysis_kcal_per_mol": 96.3}
{"bond": "C-H", "radicals_formed": "C=CC(O)=CC(=O)[CH][N+](=O)[O-] + hydrogen atom ([H])", "enthalpy_of_homolysis_kcal_per_mol": 96.1}
{"bond": "C-C", "radicals_formed": "C=CC(O)=C[C]=O + [CH2][N+](=O)[O-]", "enthalpy_of_homolysis_kcal_per_mol": 84.8}
{"bond": "C-N", "radicals_formed": "[CH2]C(=O)C=C(O)C=C + O=[N+][O-]", "enthalpy_of_homolysis_kcal_per_mol": 51.1}

CC#CCSCc1ccc(C#N)cc1

{"bond": "C-C", "radicals_formed": "CC#CCSCc1cc[c]cc1 + [C]#N", "enthalpy_of_homolysis_kcal_per_mol": 134.2}
{"bond": "C-C", "radicals_formed": "methyl radical ([CH3]) + [C]#CCSCc1ccc(C#N)cc1", "enthalpy_of_homolysis_kcal_per_mol": 125.9}
{"bond": "C-C", "radicals_formed": "[C]#CC + [CH2]SCc1ccc(C#N)cc1", "enthalpy_of_homolysis_kcal_per_mol": 117.8}
{"bond": "C-H", "radicals_formed": "CC#CCSCc1c[c]c(C#N)cc1 + hydrogen atom ([H])", "enthalpy_of_homolysis_kcal_per_mol": 114.4}
{"bond": "C-H", "radicals_formed": "CC#CCSCc1[c]cc(C#N)cc1 + hydrogen atom ([H])", "enthalpy_of_homolysis_kcal_per_mol": 113.7}
{"bond": "C-C", "radicals_formed": "[CH2]SCC#CC + N#Cc1cc[c]cc1", "enthalpy_of_homolysis_kcal_per_mol": 98.4}
{"bond": "C-H", "radicals_formed": "[CH2]C#CCSCc1ccc(C#N)cc1 + hydrogen atom ([H])", "enthalpy_of_homolysis_kcal_per_mol": 90.8}
{"bond": "C-H", "radicals_formed": "CC#C[CH]SCc1ccc(C#N)cc1 + hydrogen atom ([H])", "enthalpy_of_homolysis_kcal_per_mol": 84.4}
{"bond": "C-H", "radicals_formed": "CC#CCS[CH]c1ccc(C#N)cc1 + hydrogen atom ([H])", "enthalpy_of_homolysis_kcal_per_mol": 84.0}
{"bond": "C-S", "radicals_formed": "[CH2]C#CC + N#Cc1ccc(C[S])cc1", "enthalpy_of_homolysis_kcal_per_mol": 64.3}
{"bond": "C-S", "radicals_formed": "CC#CC[S] + [CH2]c1ccc(C#N)cc1", "enthalpy_of_homolysis_kcal_per_mol": 64.0}

Fc1ccc(-c2ncccn2)cc1

{"bond": "C-F", "radicals_formed": "fluorine atom ([F]) + [c]1ccc(-c2ncccn2)cc1", "enthalpy_of_homolysis_kcal_per_mol": 126.9}
{"bond": "C-C", "radicals_formed": "Fc1cc[c]cc1 + [c]1ncccn1", "enthalpy_of_homolysis_kcal_per_mol": 118.8}
{"bond": "C-H", "radicals_formed": "Fc1[c]cc(-c2ncccn2)cc1 + hydrogen atom ([H])", "enthalpy_of_homolysis_kcal_per_mol": 115.2}
{"bond": "C-H", "radicals_formed": "Fc1ccc(-c2nc[c]cn2)cc1 + hydrogen atom ([H])", "enthalpy_of_homolysis_kcal_per_mol": 114.9}
{"bond": "C-H", "radicals_formed": "Fc1c[c]c(-c2ncccn2)cc1 + hydrogen atom ([H])", "enthalpy_of_homolysis_kcal_per_mol": 114.2}
{"bond": "C-H", "radicals_formed": "Fc1ccc(-c2n[c]ccn2)cc1 + hydrogen atom ([H])", "enthalpy_of_homolysis_kcal_per_mol": 106.2}